Conformers (computed, isolated molecules, atoms numbered as in the SMILES, hydrogens last, ±0.4 kJ/mol)

CC(C)(CCl)Cc1ccccc1:

conformer: shape | energy above the lowest (kJ/mol)
- 1: C1-C2-C4-Cl5 59°; C1-C2-C6-C7 179°; C2-C6-C7-C8 90° | 0.0
- 2: C1-C2-C4-Cl5 -179°; C1-C2-C6-C7 60°; C2-C6-C7-C8 -92° | 4.5
- 3: C1-C2-C4-Cl5 61°; C1-C2-C6-C7 -61°; C2-C6-C7-C8 90° | 5.4
- 4: C1-C2-C4-Cl5 -60°; C1-C2-C6-C7 -178°; C2-C6-C7-C8 94° | 5.5
- 5: C1-C2-C4-Cl5 -167°; C1-C2-C6-C7 180°; C2-C6-C7-C8 -83° | 16.8

CC(C)(CCl)S(C)(=O)=O:

- 1: C1-C2-C4-Cl5 -63°; C1-C2-S6-C7 61° | 0.0
- 2: C1-C2-C4-Cl5 -172°; C1-C2-S6-C7 171° | 0.3
- 3: C1-C2-C4-Cl5 -59°; C1-C2-S6-C7 -53° | 0.7
- 4: C1-C2-C4-Cl5 178°; C1-C2-S6-C7 -79° | 12.3
- 5: C1-C2-C4-Cl5 -52°; C1-C2-S6-C7 -75° | 12.7

CC(C)(CCl)[N+](=O)[O-]:

- 1: C1-C2-C4-Cl5 -177°; C1-C2-N6-O7 67° | 0.0
- 2: C1-C2-C4-Cl5 64°; C1-C2-N6-O7 30° | 3.7

CC(C)(CF)C(=O)O:

- 1: C1-C2-C4-F5 61°; C1-C2-C6-O7 120°; C2-C6-O8-H17 180° | 0.0
- 2: C1-C2-C4-F5 -63°; C1-C2-C6-O7 107°; C2-C6-O8-H17 178° | 2.8
- 3: C1-C2-C4-F5 56°; C1-C2-C6-O7 102°; C2-C6-O8-H17 -5° | 11.9
- 4: C1-C2-C4-F5 -61°; C1-C2-C6-O7 -119°; C2-C6-O8-H17 0° | 21.0
- 5: C1-C2-C4-F5 58°; C1-C2-C6-O7 175°; C2-C6-O8-H17 -4° | 21.5

CC(C)(CF)C(F)(F)F:

- 1: C1-C2-C4-F5 -61°; C1-C2-C6-F7 61° | 0.0
- 2: C1-C2-C4-F5 -174°; C1-C2-C6-F7 -62° | 2.8

CC(C)(CF)C(N)=O:

- 1: C1-C2-C4-F5 -173°; C1-C2-C6-N7 -148°; C2-C6-N7-H17 -173° | 0.0
- 2: C1-C2-C4-F5 -62°; C1-C2-C6-N7 109°; C2-C6-N7-H17 -179° | 5.6
- 3: C1-C2-C4-F5 60°; C1-C2-C6-N7 -60°; C2-C6-N7-H17 -178° | 6.3